## Computed proton affinities (isolated molecules, 298.15 K, ±1.8 kJ/mol)

### N#C[SiH2]CC(=O)O

ion formed: atom | proton affinity (kJ/mol)
[NH+]#C[SiH2]CC(=O)O: N | 805.6
N#C[SiH2]CC(O)=[OH+]: O | 798.7

### N#C[SiH2]CCN

N#C[SiH2]CC[NH3+]: N | 907.1

### N#C[SiH2]CCO

[NH+]#C[SiH2]CCO: N | 824.1
N#C[SiH2]CC[OH2+]: O | 793.9